Calculated reaction thermochemistry (gas phase, 298.15 K, from a machine-learned potential, ±2 kJ/mol):

reaction,ΔH (kJ/mol),ΔG (kJ/mol),log10 K
CC(CC#N)N=O + C (methane) → CCC#N + CCN=O,15,7,-1.2
CC(CC#N)N=O + ClCl (chlorine) → CC(N=O)C(Cl)C#N + Cl (hydrogen chloride),-93,-91,16.0
CC(CC(=O)O)N=O + CO (methanol) → COC(=O)CC(C)N=O + O (water),-23,-17,3.0
CC(CC(=O)O)N=O + ClCl (chlorine) → CC(Cl)(CC(=O)O)N=O + Cl (hydrogen chloride),-120,-115,20.1
CC(CCO)N=O → CC(CC=O)N=O + [H][H] (hydrogen),73,35,-6.1
CC(CCO)N=O + ClCl (chlorine) → CC(N=O)C(Cl)CO + Cl (hydrogen chloride),-123,-121,21.3
CC(CCl)N=O + ClCl (chlorine) → CC(N=O)C(Cl)Cl + Cl (hydrogen chloride),-108,-104,18.3
CC(CCl)N=O + ClCl (chlorine) → CC(Cl)(CCl)N=O + Cl (hydrogen chloride),-123,-119,20.8
CC(CF)N=O + ClCl (chlorine) → O=NC(CF)CCl + Cl (hydrogen chloride),-104,-103,18.1
CC(CF)N=O + C (methane) → CC (ethane) + O=NCCF,24,21,-3.6
CC(CO)N=O + ClCl (chlorine) → CC(Cl)(CO)N=O + Cl (hydrogen chloride),-126,-122,21.5
CC(CO)N=O → CC(C=O)N=O + [H][H] (hydrogen),85,46,-8.1
CC(C[SiH3])N=O + C (methane) → CCN=O + CC[SiH3],22,16,-2.8
CC(C[SiH3])N=O + ClCl (chlorine) → CC(N=O)C([SiH3])Cl + Cl (hydrogen chloride),-111,-106,18.5
CC(F)N=O + ClCl (chlorine) → O=NC(F)CCl + Cl (hydrogen chloride),-99,-98,17.2
CC(F)N=O + ClCl (chlorine) → CC(F)(Cl)N=O + Cl (hydrogen chloride),-122,-120,21.0
CC(N=O)C(C)(C)C + ClCl (chlorine) → CC(N=O)C(C)(C)CCl + Cl (hydrogen chloride),-118,-115,20.2
CC(N=O)C(C)(C)C + C (methane) → CC (ethane) + CC(C)(C)CN=O,18,13,-2.3
CC(N=O)C(F)(F)F + C (methane) → CC (ethane) + O=NCC(F)(F)F,26,22,-3.8
CC(N=O)C(F)(F)F + ClCl (chlorine) → CC(Cl)(N=O)C(F)(F)F + Cl (hydrogen chloride),-105,-101,17.7
CC(N=O)C(F)F + ClCl (chlorine) → O=NC(CCl)C(F)F + Cl (hydrogen chloride),-102,-100,17.5
CC(N=O)C(F)F + C (methane) → CC (ethane) + O=NCC(F)F,26,21,-3.6
CC(N=O)C(N)=O + C (methane) → CC (ethane) + NC(=O)CN=O,24,20,-3.5
CC(N=O)C(N)=O + ClCl (chlorine) → NC(=O)C(CCl)N=O + Cl (hydrogen chloride),-106,-104,18.2